## Computed enthalpies of isomers of C14H15NO2 (gas phase, 298.15 K, ±3 kJ/mol)

isomer: relative enthalpy (kJ/mol)
CC(C)(C)c1ccc2ccc(C(=O)O)nc2c1: 0
Cc1c(C(=O)O)ccc2c1[C@@H](C#N)CC[C@@H]2C: 35
COC(=O)c1ccc2ccc(C(C)C)nc2c1: 46
CC(=O)Oc1ccc2ccc(C(C)C)nc2c1: 47
COC(=O)c1ccc2ccc(C(C)C)cc2n1: 63
CCOc1nccc2ccc(C(C)=O)c(C)c12: 106
c1cnc2c(OC3CCOCC3)cccc2c1: 165
c1cc(O[C@@H]2CCc3ccoc3CC2)ccn1: 196